Distorted molecules: computed positions (Å) and forces (eV/Å, ±0.009); atoms in the order of the SMILES, hydrogens last

C=C/C=C(/[SiH3])C(=O)[Si](C)(C)C:

Energy above the relaxed shape: 0.812 eV

atom  x (Å)   y (Å)   z (Å)   Fx (eV/Å)  Fy (eV/Å)  Fz (eV/Å)
C1    -1.592  -1.352  -2.899  0.012      0.004      -0.027
C2    -1.160  -0.572  -1.900  -0.019     -0.008     -0.007
C3    -0.113  0.418   -2.082  0.013      0.000      0.013
C4    0.395   1.232   -1.130  0.014      0.004      -0.009
Si5   1.585   2.606   -1.571  0.004      -0.002     0.017
C6    -0.001  1.172   0.306   0.026      0.020      -0.072
O7    -0.214  2.231   0.894   -0.004     -0.120     -0.016
Si8   0.005   -0.395  1.438   -0.176     1.091      1.032
C9    0.928   -1.789  0.791   -3.274     -1.680     -4.888
C10   -1.757  -0.754  1.938   0.056      -0.152     -0.091
C11   0.992   0.133   2.925   -0.239     0.389      0.159
H12   -2.379  -2.076  -2.752  -0.003     -0.002     0.005
H13   -1.161  -1.274  -3.890  -0.009     0.000      0.015
H14   -1.623  -0.655  -0.925  0.004      0.002      0.003
H15   0.244   0.527   -3.103  0.002      -0.002     0.001
H16   0.932   3.925   -1.539  -0.007     0.006      -0.005
H17   2.715   2.605   -0.622  0.002      0.002      -0.003
H18   2.082   2.337   -2.936  -0.003     -0.004     -0.003
H19   0.279   -2.207  -0.263  1.471      1.235      2.704
H20   1.835   -1.607  0.306   1.686      0.366      -0.137
H21   0.886   -2.688  1.322   0.384      -1.158     1.265
H22   -1.770  -1.500  2.735   -0.004     0.010      -0.003
H23   -2.228  0.153   2.317   0.036      0.023      -0.010
H24   -2.366  -1.137  1.119   -0.026     -0.007     0.003
H25   2.025   0.354   2.653   0.000      -0.012     -0.033
H26   0.560   1.033   3.362   0.069      0.025      0.103
H27   1.004   -0.651  3.682   -0.014     -0.026     -0.014

CO/C=C/C(C)=O:

Energy above the relaxed shape: 1.354 eV

atom  x (Å)   y (Å)   z (Å)   Fx (eV/Å)  Fy (eV/Å)  Fz (eV/Å)
C1    2.575   -0.370  -0.596  -0.120     -3.380     -6.816
O2    1.497   -1.266  -0.636  -3.606     0.267      1.415
C3    0.211   -0.764  -0.156  4.644      -0.130     -2.092
C4    -0.001  0.503   0.114   0.803      1.516      0.289
C5    -1.285  1.052   0.483   0.907      -2.233     0.264
C6    -2.360  0.121   0.528   -4.965     -3.164     -1.445
O7    -1.470  2.151   0.873   0.267      3.519      0.585
H8    3.392   -1.049  -0.956  -0.346     1.040      0.380
H9    2.438   0.426   -1.319  0.028      0.333      0.005
H10   2.750   -0.067  0.288   1.294      2.407      6.334
H11   -0.491  -1.497  -0.297  -1.522     -1.649     0.048
H12   0.790   1.227   0.145   0.421      0.060      -0.104
H13   -2.618  -0.357  -0.518  0.683      0.955      1.757
H14   -2.273  -0.781  1.189   0.402      0.952      -0.391
H15   -3.315  0.643   0.828   1.110      -0.494     -0.229

C=CCCOO:

Energy above the relaxed shape: 3.932 eV

atom  x (Å)   y (Å)   z (Å)   Fx (eV/Å)  Fy (eV/Å)  Fz (eV/Å)
C1    -1.354  0.182   1.661   7.000      3.138      -1.960
C2    -0.233  0.666   0.974   -1.626     -0.635     0.214
C3    -0.231  0.698   -0.600  14.975     8.214      8.528
C4    1.012   0.124   -1.234  3.162      -1.915     7.418
O5    1.278   -1.278  -0.432  -1.231     1.885      -3.384
O6    0.079   -1.950  -0.958  0.017      -0.986     1.372
H7    -1.092  0.175   2.642   -0.912     -0.504     2.976
H8    -2.034  -0.196  1.066   -4.004     -2.001     -1.831
H9    0.624   1.053   1.639   -1.147     -0.560     -1.710
H10   -0.121  1.768   -0.902  -0.448     -0.358     0.245
H11   -0.892  0.376   -1.015  -14.098    -6.645     -7.529
H12   1.089   0.022   -2.250  0.040      -0.539     -2.287
H13   1.969   0.396   -0.671  -1.057     1.345      -1.610
H14   -0.304  -2.015  -0.072  -0.672     -0.440     -0.441

N#CC[C@H]1CC[C@@H](C(F)F)C1=O:

Energy above the relaxed shape: 0.347 eV

atom  x (Å)   y (Å)   z (Å)   Fx (eV/Å)  Fy (eV/Å)  Fz (eV/Å)
N1    2.778   -2.642  1.965   -0.001     0.016      -0.014
C2    2.531   -1.731  1.297   0.004      -0.020     0.018
C3    2.170   -0.598  0.447   0.005      -0.004     0.016
C4    0.767   -0.762  -0.119  -0.039     0.003      -0.025
C5    -0.385  -0.773  0.883   0.008      -0.010     0.055
C6    -1.617  -0.411  0.039   0.063      -0.423     -0.109
C7    -1.109  0.602   -0.997  -0.338     -1.211     0.457
C8    -1.423  1.969   -0.562  2.666      3.922      -3.702
F9    -2.710  2.281   -0.621  -1.275     -0.370     0.556
F10   -0.924  2.288   0.633   -0.122     -0.387     1.304
C11   0.403   0.378   -1.054  0.110      0.222      0.018
O12   1.176   1.040   -1.701  -0.075     -0.092     0.035
H13   2.227   0.316   1.041   -0.003     -0.001     -0.005
H14   2.895   -0.507  -0.360  -0.001     0.009      -0.012
H15   0.722   -1.675  -0.723  0.000      -0.018     0.003
H16   -0.489  -1.730  1.389   0.005      0.023      -0.003
H17   -0.214  -0.005  1.639   0.002      -0.023     -0.014
H18   -2.430  -0.009  0.638   -0.017     -0.004     0.010
H19   -1.990  -1.296  -0.473  -0.024     -0.057     0.046
H20   -1.528  0.451   -1.992  -0.027     0.115      0.046
H21   -0.897  2.749   -1.302  -0.938     -1.689     1.319

COC(COC(F)(F)F)(OC)N(C)C:

Energy above the relaxed shape: 0.358 eV

atom  x (Å)   y (Å)   z (Å)   Fx (eV/Å)  Fy (eV/Å)  Fz (eV/Å)
C1    0.655   1.124   -2.194  0.189      0.250      -0.425
O2    -0.301  1.030   -1.152  -0.189     2.862      -1.938
C3    -0.266  -0.055  -0.470  0.279      -5.639     3.917
C4    1.144   -0.467  0.110   -0.429     0.651      -0.644
O5    1.593   0.672   0.854   0.221      0.030      0.100
C6    2.823   0.563   1.361   -0.044     0.086      0.023
F7    3.759   0.412   0.414   0.021      -0.002     -0.012
F8    3.094   1.665   2.037   0.030      -0.008     0.002
F9    2.950   -0.480  2.190   -0.002     -0.016     0.001
O10   -0.523  -1.279  -1.201  -0.115     0.854      -0.271
C11   -1.802  -1.282  -1.826  0.155      -0.140     0.000
N12   -1.286  -0.002  0.594   0.157      0.940      -0.626
C13   -1.385  -1.133  1.498   0.263      -0.018     -0.300
C14   -1.328  1.258   1.325   -0.175     -0.099     0.082
H15   0.342   1.962   -2.810  0.013      -0.016     0.022
H16   1.653   1.327   -1.803  -0.079     -0.018     0.057
H17   0.671   0.217   -2.800  -0.048     0.028      0.100
H18   1.816   -0.666  -0.721  0.128      -0.032     0.041
H19   1.103   -1.343  0.753   -0.288     0.084      -0.096
H20   -1.794  -2.127  -2.508  -0.050     0.006      -0.043
H21   -2.598  -1.399  -1.093  -0.031     0.006      0.006
H22   -1.965  -0.359  -2.379  -0.047     0.019      -0.052
H23   -0.590  -1.148  2.255   0.021      0.000      0.020
H24   -2.339  -1.074  2.021   0.004      0.044      -0.034
H25   -1.355  -2.066  0.938   0.011      0.025      0.014
H26   -1.213  2.090   0.640   -0.020     0.022      0.019
H27   -2.303  1.332   1.806   0.006      0.065      0.023
H28   -0.556  1.324   2.099   0.020      0.019      0.013

C/C(=C/CCO)c1ccc(N)cc1:

Energy above the relaxed shape: 0.162 eV

atom  x (Å)   y (Å)   z (Å)   Fx (eV/Å)  Fy (eV/Å)  Fz (eV/Å)
C1    2.414   0.187   1.542   0.004      0.017      -0.018
C2    1.434   -0.284  0.503   0.018      -0.036     0.000
C3    1.595   -1.467  -0.111  -0.107     0.086      -0.025
C4    0.663   -2.121  -1.085  -1.746     1.438      -0.625
C5    0.055   -3.375  -0.467  -0.126     0.081      -0.043
O6    -0.755  -3.069  0.655   0.010      -0.031     0.006
C7    0.319   0.646   0.195   -0.008     0.027      0.016
C8    -0.533  1.101   1.204   0.025      -0.010     -0.038
C9    -1.578  1.970   0.929   -0.023     0.020      0.024
C10   -1.797  2.428   -0.371  0.017      -0.019     -0.030
N11   -2.809  3.351   -0.642  -0.024     0.000      0.014
C12   -0.939  1.995   -1.383  0.020      -0.013     0.017
C13   0.100   1.118   -1.100  -0.028     0.039      0.023
H14   3.186   -0.560  1.723   -0.002     0.005      0.000
H15   1.911   0.398   2.486   0.002      -0.001     0.005
H16   2.888   1.116   1.223   -0.001     -0.014     0.009
H17   2.461   -2.061  0.172   -0.009     -0.006     -0.010
H18   1.205   -2.408  -1.990  -0.063     0.057      -0.032
H19   -0.223  -1.379  -1.402  1.963      -1.668     0.708
H20   -0.596  -3.873  -1.183  0.024      0.006      0.015
H21   0.850   -4.075  -0.188  0.028      0.008      0.000
H22   -0.267  -2.436  1.190   -0.001     0.008      0.000
H23   -0.391  0.759   2.221   0.000      -0.005     0.013
H24   -2.231  2.300   1.727   0.003      -0.003     -0.004
H25   -3.577  3.320   0.008   0.009      0.005      -0.007
H26   -3.138  3.333   -1.593  0.002      0.003      0.000
H27   -1.082  2.352   -2.394  -0.002     0.008      -0.010
H28   0.757   0.798   -1.897  0.013      -0.003     -0.011